# Isomers (computed, isolated molecules, 298.15 K)

## C10H14N4O5 (±0.3 kcal/mol)

| isomer | enthalpy above the lowest of these (kcal/mol) |
| --- | --- |
| COC(=O)[C@H]1C[C@@H](OC(=O)c2ncn[nH]2)O[C@H](N)C1 | 0.0 |
| COC(=O)[C@H]1C[C@@H](OC(=O)c2ncn[nH]2)O[C@@H](N)C1 | 2.6 |
| COC(=O)[C@H]1C[C@H](OC(=O)c2ncn[nH]2)O[C@H](N)C1 | 2.7 |
| COC(=O)[C@H]1C[C@H](OC(=O)c2ncn[nH]2)O[C@@H](N)C1 | 4.3 |

## C8H14O2 (±0.2 kcal/mol)

| isomer | enthalpy above the lowest of these (kcal/mol) |
| --- | --- |
| OC[C@H]1CCC=C[C@H]1CO | 0.0 |
| OC[C@H]1CCC=C[C@@H]1CO | 0.0 |

## C12H8FN3 (±0.7 kcal/mol)

| isomer | enthalpy above the lowest of these (kcal/mol) |
| --- | --- |
| N#CCc1ccnc(-c2ccc(F)cc2)n1 | 0.0 |
| N#Cc1ccc(-c2ccnc(CF)n2)cc1 | 5.5 |

## C11H13NO (±0.6 kcal/mol)

| isomer | enthalpy above the lowest of these (kcal/mol) |
| --- | --- |
| CC(C)c1cc2ccc(N)cc2o1 | 0.0 |
| CC(C)c1ccc2cc(N)oc2c1 | 0.8 |
| CC(C)c1ccc2c(O)c[nH]c2c1 | 1.2 |
| C=CCc1cccc(NC(C)=O)c1 | 3.3 |
| CCc1cc2ccc(CN)cc2o1 | 5.7 |
| CCc1ccc2cc(CN)oc2c1 | 6.0 |
| Cc1ccc2cc(N(C)C)oc2c1 | 12.5 |
| Cc1cc2ccc(N(C)C)cc2o1 | 14.6 |

## C10H12OSi (±0.2 kcal/mol)

| isomer | enthalpy above the lowest of these (kcal/mol) |
| --- | --- |
| O=C[C@H](/C=C/[SiH3])c1ccccc1 | 0.0 |
| O=C[C@H](/C=C\[SiH3])c1ccccc1 | 1.7 |

## C6H9NO3S (±0.2 kcal/mol)

| isomer | enthalpy above the lowest of these (kcal/mol) |
| --- | --- |
| C=C/C=N\OC(=O)C[S@](C)=O | 0.0 |
| C=C/C=N/OC(=O)C[S@](C)=O | 0.2 |